Computed reaction enthalpies from bond strengths (isolated molecules, 298.15 K, bond dissociation enthalpies in kJ/mol, machine-learned potential, ±2 kJ/mol):

O=Cc1ccnc(C(F)(F)F)n1 + CCl (chloromethane) -> C (methane) + O=Cc1cc(Cl)nc(C(F)(F)F)n1
Broken: H-C in O=Cc1ccnc(C(F)(F)F)n1 453.4, C-Cl in CCl (chloromethane) 349.7
Formed: H-C in C (methane) 438.0, C-Cl in O=Cc1cc(Cl)nc(C(F)(F)F)n1 386.5
ΔH = 803.1 - 824.5 = -21.4 kJ/mol

CC(CCC=O)S(C)(=O)=O + OO (hydrogen peroxide) -> O=CCCO + CC(O)S(C)(=O)=O
Broken: C-C in CC(CCC=O)S(C)(=O)=O 377.8, O-O in OO (hydrogen peroxide) 209.5
Formed: C-O in O=CCCO 400.4, C-O in CC(O)S(C)(=O)=O 406.1
ΔH = 587.3 - 806.5 = -219.2 kJ/mol

CC(C)c1cccc(C#N)c1 + CCl (chloromethane) -> C (methane) + CC(CCl)c1cccc(C#N)c1
Broken: H-C in CC(C)c1cccc(C#N)c1 425.4, C-Cl in CCl (chloromethane) 349.7
Formed: H-C in C (methane) 438.0, C-Cl in CC(CCl)c1cccc(C#N)c1 354.1
ΔH = 775.1 - 792.1 = -17.0 kJ/mol

C=CCC(=O)OCC(N)=O + OO (hydrogen peroxide) -> NO (hydroxylamine) + C=CCC(=O)OCC(=O)O
Broken: N-C in C=CCC(=O)OCC(N)=O 418.2, O-O in OO (hydrogen peroxide) 209.5
Formed: N-O in NO (hydroxylamine) 265.9, C-O in C=CCC(=O)OCC(=O)O 457.4
ΔH = 627.7 - 723.3 = -95.6 kJ/mol